Conformers of C1CC[C@@H]2CCCC[C@@H](NCC3CCCC3)[C@@H]2CC1, computed (gas phase, atoms numbered as in the SMILES, hydrogens last, ±0.1 kcal/mol)

conformer  shape                                                            relative energy (kcal/mol)
1          C8-C9-N10-C11 -70°; C9-N10-C11-C12 -91°; N10-C11-C12-C13 -172°   0.00
2          C8-C9-N10-C11 -72°; C9-N10-C11-C12 177°; N10-C11-C12-C13 177°    0.71
3          C8-C9-N10-C11 -73°; C9-N10-C11-C12 175°; N10-C11-C12-C13 61°     1.01
4          C8-C9-N10-C11 -72°; C9-N10-C11-C12 -94°; N10-C11-C12-C13 69°     1.69
5          C8-C9-N10-C11 -166°; C9-N10-C11-C12 172°; N10-C11-C12-C13 -178°  1.83